Calculated dissociation curves (isolated molecules, molecules kept rigid in the shapes that they have in contact, zero with the same shapes far apart, machine-learned potential, ±0.1 kcal/mol)

**CC=C=C[SiH3] and CCl (chloromethane), Si···Cl**

distance (Å),energy (kcal/mol)
3.36,-2.1
3.56,-3.1
3.76,-3.3
3.96,-3.2
4.16,-2.9
4.46,-2.4
4.76,-1.9
5.26,-1.3
5.76,-0.9
6.76,-0.4
7.76,-0.1
9.76,0.0

**[SiH3]c1ccno1 and CCO (ethanol), N···H**

distance (Å),energy (kcal/mol)
1.63,-2.3
1.83,-5.3
2.03,-6.0
2.23,-5.6
2.43,-4.9
2.73,-3.8
3.03,-2.9
3.53,-1.8
4.03,-1.2
5.03,-0.6
6.03,-0.3
8.03,-0.1